# Bond dissociation enthalpies, computed (isolated molecules, 298.15 K, some bonds left out, from a machine-learned potential, ±0.5 kcal/mol)

## CCOC(=O)C(N)C1CC1

| bond | radicals formed | bond dissociation enthalpy (kcal/mol) |
| --- | --- | --- |
| C-N | CCOC(=O)[CH]C1CC1 + amino radical, [NH2] | 76.9 |
| C-H | CCOC(=O)[C](N)C1CC1 + hydrogen atom, [H] | 78.6 |
| C-C | CCOC(=O)[CH]N + [CH]1CC1 | 79.8 |
| C-C | CCO[C]=O + N[CH]C1CC1 | 85.1 |
| C-C | methyl radical, [CH3] + [CH2]OC(=O)C(N)C1CC1 | 90.4 |
| C-H | C[CH]OC(=O)C(N)C1CC1 + hydrogen atom, [H] | 98.0 |
| C-O | CC[O] + NC([C]=O)C1CC1 | 100.0 |
| N-H | CCOC(=O)C([NH])C1CC1 + hydrogen atom, [H] | 101.4 |
| C-H | [CH2]COC(=O)C(N)C1CC1 + hydrogen atom, [H] | 102.9 |
| C-H | CCOC(=O)C(N)[C]1CC1 + hydrogen atom, [H] | 107.2 |
| C-H | CCOC(=O)C(N)C1[CH]C1 + hydrogen atom, [H] | 109.1 |

## Cc1ccc(C2C=C2Oc2ccccc2)cc1

| bond | radicals formed | bond dissociation enthalpy (kcal/mol) |
| --- | --- | --- |
| C-O | Cc1ccc(C2[C]=C2)cc1 + phenoxy radical, [O]c1ccccc1 | 73.2 |
| C-H | [CH2]c1ccc(C2C=C2Oc2ccccc2)cc1 + hydrogen atom, [H] | 89.0 |
| C-H | Cc1ccc([C]2C=C2Oc2ccccc2)cc1 + hydrogen atom, [H] | 89.8 |
| C-C | Cc1cc[c]cc1 + [CH]1C=C1Oc1ccccc1 | 102.6 |
| C-C | methyl radical, [CH3] + [c]1ccc(C2C=C2Oc2ccccc2)cc1 | 103.2 |
| C-H | Cc1ccc(C2[C]=C2Oc2ccccc2)cc1 + hydrogen atom, [H] | 108.7 |
| C-H | Cc1[c]cc(C2C=C2Oc2ccccc2)cc1 + hydrogen atom, [H] | 112.1 |
| C-H | Cc1ccc(C2C=C2Oc2c[c]ccc2)cc1 + hydrogen atom, [H] | 112.7 |
| C-H | Cc1c[c]c(C2C=C2Oc2ccccc2)cc1 + hydrogen atom, [H] | 112.7 |
| C-H | Cc1ccc(C2C=C2Oc2[c]cccc2)cc1 + hydrogen atom, [H] | 113.0 |
| C-H | Cc1ccc(C2C=C2Oc2cc[c]cc2)cc1 + hydrogen atom, [H] | 113.6 |

## CCC1CC(N)C(=O)O1

| bond | radicals formed | bond dissociation enthalpy (kcal/mol) |
| --- | --- | --- |
| C-H | CCC1C[C](N)C(=O)O1 + hydrogen atom, [H] | 81.2 |
| C-N | CCC1C[CH]C(=O)O1 + amino radical, [NH2] | 81.8 |
| C-C | ethyl radical, [CH2]C + NC1C[CH]OC1=O | 89.7 |
| C-C | methyl radical, [CH3] + [CH2]C1CC(N)C(=O)O1 | 91.3 |
| C-H | CC[C]1CC(N)C(=O)O1 + hydrogen atom, [H] | 96.5 |
| C-H | C[CH]C1CC(N)C(=O)O1 + hydrogen atom, [H] | 99.9 |
| C-H | CCC1[CH]C(N)C(=O)O1 + hydrogen atom, [H] | 100.5 |
| N-H | CCC1CC([NH])C(=O)O1 + hydrogen atom, [H] | 100.9 |
| C-H | [CH2]CC1CC(N)C(=O)O1 + hydrogen atom, [H] | 101.9 |

## Cc1csc(S)n1

| bond | radicals formed | bond dissociation enthalpy (kcal/mol) |
| --- | --- | --- |
| S-H | Cc1csc([S])n1 + hydrogen atom, [H] | 78.8 |
| C-S | Cc1cs[c]n1 + sulfanyl radical, [SH] | 86.6 |
| C-H | [CH2]c1csc(S)n1 + hydrogen atom, [H] | 90.2 |
| C-C | methyl radical, [CH3] + Sc1n[c]cs1 | 107.2 |
| C-H | Cc1[c]sc(S)n1 + hydrogen atom, [H] | 118.5 |

## NC(=O)c1cccc(NCC(=O)O)c1

| bond | radicals formed | bond dissociation enthalpy (kcal/mol) |
| --- | --- | --- |
| C-N | [NH]c1cccc(C(N)=O)c1 + [CH2]C(=O)O | 70.1 |
| C-H | NC(=O)c1cccc(N[CH]C(=O)O)c1 + hydrogen atom, [H] | 79.1 |
| C-C | [CH2]Nc1cccc(C(N)=O)c1 + O=[C]O | 83.9 |
| N-H | NC(=O)c1cccc([N]CC(=O)O)c1 + hydrogen atom, [H] | 89.8 |
| C-N | amino radical, [NH2] + O=[C]c1cccc(NCC(=O)O)c1 | 98.1 |
| C-C | N[C]=O + O=C(O)CNc1c[c]ccc1 | 101.0 |
| C-N | NC(=O)c1c[c]ccc1 + [NH]CC(=O)O | 101.8 |
| C-O | NC(=O)c1cccc(NC[C]=O)c1 + hydroxyl radical, [OH] | 109.9 |
| N-H | [NH]C(=O)c1cccc(NCC(=O)O)c1 + hydrogen atom, [H] | 110.5 |
| C-H | NC(=O)c1[c]ccc(NCC(=O)O)c1 + hydrogen atom, [H] | 111.9 |
| C-H | NC(=O)c1[c]c(NCC(=O)O)ccc1 + hydrogen atom, [H] | 112.6 |
| C-H | NC(=O)c1c[c]cc(NCC(=O)O)c1 + hydrogen atom, [H] | 112.7 |
| C-H | NC(=O)c1cc[c]c(NCC(=O)O)c1 + hydrogen atom, [H] | 113.4 |

## COCCC(=O)NCC(=O)O

| bond | radicals formed | bond dissociation enthalpy (kcal/mol) |
| --- | --- | --- |
| C-C | [CH2]OC + [CH2]C(=O)NCC(=O)O | 85.0 |
| C-O | methyl radical, [CH3] + [O]CCC(=O)NCC(=O)O | 85.1 |
| C-C | [CH2]NC(=O)CCOC + O=[C]O | 85.9 |
| C-H | COCCC(=O)N[CH]C(=O)O + hydrogen atom, [H] | 87.4 |
| C-O | methoxy radical, C[O] + [CH2]CC(=O)NCC(=O)O | 87.8 |
| C-C | [CH2]COC + O=[C]NCC(=O)O | 91.1 |
| C-N | COCCC([NH])=O + [CH2]C(=O)O | 93.6 |
| C-H | CO[CH]CC(=O)NCC(=O)O + hydrogen atom, [H] | 95.2 |
| C-H | COC[CH]C(=O)NCC(=O)O + hydrogen atom, [H] | 96.8 |
| C-H | [CH2]OCCC(=O)NCC(=O)O + hydrogen atom, [H] | 97.4 |
| C-N | COCC[C]=O + [NH]CC(=O)O | 99.2 |
| C-O | COCCC(=O)NC[C]=O + hydroxyl radical, [OH] | 109.6 |
| O-H | COCCC(=O)NCC([O])=O + hydrogen atom, [H] | 110.2 |
| N-H | COCCC(=O)[N]CC(=O)O + hydrogen atom, [H] | 111.0 |